Bonds broken and formed, computed (gas phase, 298.15 K, bond dissociation enthalpies in kcal/mol, ±0.6 kcal/mol):

O=NC([SiH3])Cc1ccco1 + ClCl -> Cl + O=NC([SiH3])(Cl)Cc1ccco1
Broken: H-C in O=NC([SiH3])Cc1ccco1 68.0, Cl-Cl in ClCl 57.8
Formed: H-Cl in Cl 103.0, C-Cl in O=NC([SiH3])(Cl)Cc1ccco1 50.1
ΔH = 125.8 - 153.1 = -27.3 kcal/mol

C=CC(OC=Cc1ccc(OC)cc1)C1CO1 + ClCl -> Cl + C=CC(OC=Cc1ccc(OC)c(Cl)c1)C1CO1
Broken: H-C in C=CC(OC=Cc1ccc(OC)cc1)C1CO1 113.2, Cl-Cl in ClCl 57.8
Formed: H-Cl in Cl 103.0, C-Cl in C=CC(OC=Cc1ccc(OC)c(Cl)c1)C1CO1 94.8
ΔH = 171.0 - 197.8 = -26.8 kcal/mol